# Interaction energies (computed, isolated molecules, molecules kept rigid in the shapes that they have in contact, zero with the same shapes far apart, from a machine-learned potential, ±0.1 kcal/mol)

## COC and CBr, C···Br

distance (Å): energy (kcal/mol)
- 3.53: -1.7
- 3.73: -3.3
- 3.93: -3.6
- 4.13: -3.4
- 4.33: -3.0
- 4.63: -2.3
- 4.93: -1.7
- 5.43: -1.0
- 5.93: -0.6
- 6.93: -0.3
- 7.93: -0.2
- 9.93: -0.1

## CC=C=CC=O and N#Cc1ccccc1, C···N

- 2.93: -4.4
- 3.13: -5.5
- 3.33: -5.8
- 3.53: -5.6
- 3.73: -5.2
- 4.03: -4.5
- 4.33: -3.8
- 4.83: -2.8
- 5.33: -2.1
- 6.33: -1.2
- 7.33: -0.7
- 9.33: -0.3